Geometry and vibrations, calculated (isolated molecules, Å, at the energy minimum)

O=C(C[N+](=O)[O-])OC[N+](=O)[O-], C3H4N2O6

15
C3H4N2O6
O -2.398 0.733 0.511
H -0.247 -2.220 0.478
O -2.332 2.866 0.082
H -0.543 2.008 -1.505
N -1.867 1.741 0.092
O 1.067 -2.830 -1.428
C 0.676 -1.651 0.534
O 0.460 0.452 1.665
H 0.150 2.265 0.140
C -0.476 1.640 -0.489
H 1.284 -1.963 1.376
C 0.375 -0.180 0.656
O -0.058 0.316 -0.529
N 1.458 -1.932 -0.705
O 2.452 -1.246 -0.879

Frequencies (harmonic, cm-1): 13, 51, 53, 65, 108, 136, 300, 339, 372, 431, 505, 573, 585, 612, 692, 733, 819, 863, 921, 956, 1013, 1112, 1152, 1208, 1278, 1306, 1350, 1385, 1404, 1413, 1463, 1478, 1626, 1645, 1845, 3117, 3128, 3192, 3213
Zero-point energy: 253.9 kJ/mol
Entropy at 298.15 K (vibrations below 60 cm^-1 counted as 60): 433.2 J/(mol K)
Rotational constants (GHz): 2.698, 0.574, 0.563

O=C(C[SiH3])OCC(F)F, C4H8F2O2Si

17
C4H8F2O2Si
C -0.425 0.053 1.810
H 1.214 -2.286 -2.435
C 0.136 0.172 -1.806
H -0.515 -1.462 -3.900
H -1.385 -0.217 2.240
H 0.947 0.662 -2.341
H -1.084 -2.294 -1.709
C 0.028 1.359 2.418
H -0.792 0.719 -1.961
F -0.920 2.309 2.230
H 0.970 1.727 2.020
Si -0.071 -1.570 -2.499
O 1.583 0.044 0.109
O -0.641 0.186 0.408
F 0.158 1.169 3.756
H 0.320 -0.711 2.015
C 0.475 0.139 -0.355

Frequencies (harmonic, cm-1): 28, 53, 55, 88, 113, 146, 260, 319, 348, 472, 492, 530, 556, 590, 634, 732, 825, 849, 895, 933, 940, 964, 970, 1074, 1122, 1131, 1153, 1170, 1185, 1284, 1317, 1365, 1412, 1452, 1459, 1481, 1790, 2265, 2272, 2278, 3080, 3098, 3135, 3147, 3169
Zero-point energy: 314.8 kJ/mol
Entropy at 298.15 K (vibrations below 60 cm^-1 counted as 60): 432.4 J/(mol K)
Rotational constants (GHz): 3.726, 0.546, 0.532

O=C(C[SiH3])OCc1ccc(Cl)cc1, C9H11ClO2Si

24
C9H11ClO2Si
H 3.166 -1.169 1.815
O -2.253 0.155 -1.018
H 0.450 3.709 -2.691
H 1.173 0.183 2.410
C -1.483 2.417 -1.250
C -1.747 1.135 -0.532
Si 0.257 2.432 -1.980
H -1.218 -2.163 -0.247
H -2.205 2.519 -2.057
H -1.572 3.259 -0.565
H 1.249 2.313 -0.897
O -1.298 1.192 0.739
H -1.331 0.242 2.508
C 1.082 -0.631 1.702
C -0.158 -0.909 1.128
H -2.277 -0.566 1.235
H 0.410 1.309 -2.921
C -1.345 -0.056 1.464
C 0.849 -2.720 -0.118
C 2.203 -1.381 1.375
C -0.264 -1.957 0.216
C 2.073 -2.421 0.463
Cl 3.466 -3.360 0.046
H 0.774 -3.533 -0.825

Frequencies (harmonic, cm-1): 19, 23, 39, 68, 97, 109, 164, 207, 236, 302, 329, 379, 413, 419, 456, 525, 536, 568, 635, 642, 674, 712, 744, 818, 822, 842, 843, 868, 901, 938, 963, 968, 968, 986, 1007, 1033, 1039, 1118, 1122, 1126, 1184, 1197, 1243, 1275, 1291, 1316, 1347, 1404, 1441, 1452, 1498, 1532, 1624, 1648, 1783, 2261, 2269, 2274, 3076, 3091, 3144, 3151, 3181, 3200, 3213, 3216
Zero-point energy: 466.4 kJ/mol
Entropy at 298.15 K (vibrations below 60 cm^-1 counted as 60): 490.8 J/(mol K)
Rotational constants (GHz): 1.036, 0.311, 0.278

O=C(Cc1ccc(C(F)(F)F)cc1)OCF, C10H8F4O2

24
C10H8F4O2
F -4.319 0.573 1.936
C 1.945 -0.567 -1.568
C 0.776 -1.482 -1.308
C -0.255 -0.772 -0.464
C -2.128 0.585 1.084
H -1.034 0.364 -2.109
C -3.175 1.273 1.909
H 4.191 0.557 0.414
C -2.044 0.841 -0.280
H -1.348 -0.532 2.740
O 2.127 0.069 -2.565
C 3.875 0.325 -0.597
H -2.702 1.566 -0.736
O 2.764 -0.520 -0.479
F 4.884 -0.347 -1.225
H 3.630 1.203 -1.187
H 0.358 -1.753 -2.274
F -2.788 1.429 3.179
H 1.129 -2.376 -0.800
H 0.321 -1.729 1.367
C -1.108 0.163 -1.049
F -3.474 2.484 1.429
C -1.281 -0.341 1.680
C -0.345 -1.014 0.904

Frequencies (harmonic, cm-1): 7, 17, 24, 38, 80, 99, 117, 168, 226, 281, 315, 335, 382, 406, 416, 430, 504, 554, 575, 585, 607, 645, 668, 733, 754, 799, 835, 853, 856, 893, 963, 978, 993, 1039, 1080, 1091, 1097, 1128, 1156, 1179, 1192, 1207, 1208, 1226, 1276, 1320, 1326, 1339, 1354, 1359, 1451, 1463, 1484, 1520, 1560, 1631, 1668, 1824, 3085, 3107, 3148, 3184, 3186, 3188, 3212, 3213
Zero-point energy: 446.4 kJ/mol
Entropy at 298.15 K (vibrations below 60 cm^-1 counted as 60): 509.5 J/(mol K)
Rotational constants (GHz): 1.332, 0.199, 0.193

O=C(Cc1ccc(Cl)cc1)OCB(O)O, C9H10BClO4

25
C9H10BClO4
O 0.527 -0.190 2.043
O -2.521 0.614 0.548
H 0.221 -3.570 -1.412
H -0.908 1.780 -1.955
H 3.213 -0.517 -1.498
C -1.602 1.118 -0.044
H 0.051 -0.107 4.400
Cl 3.048 -3.347 -1.414
H 0.626 -0.037 1.100
C 0.478 -2.522 -1.447
H -0.225 2.932 2.209
H 1.444 1.217 -1.556
O -0.687 1.918 0.524
H -2.155 0.511 -1.995
C -1.257 0.860 -1.492
C 1.172 0.170 -1.529
C 1.812 -2.137 -1.453
B -0.186 0.766 2.692
O -0.366 0.675 4.034
C -0.509 -1.545 -1.481
C -0.175 -0.192 -1.527
C 2.170 -0.796 -1.493
C -0.791 2.036 1.963
H -1.830 2.199 2.245
H -1.550 -1.837 -1.462

Frequencies (harmonic, cm-1): 22, 25, 35, 47, 74, 82, 145, 219, 236, 298, 319, 340, 375, 393, 415, 432, 440, 510, 522, 564, 619, 633, 642, 682, 714, 775, 784, 828, 845, 848, 884, 929, 964, 972, 985, 1011, 1029, 1037, 1052, 1120, 1122, 1155, 1198, 1222, 1262, 1283, 1308, 1314, 1334, 1347, 1408, 1439, 1456, 1467, 1484, 1531, 1621, 1645, 1794, 3080, 3086, 3135, 3151, 3186, 3188, 3214, 3216, 3825, 3857
Zero-point energy: 491.5 kJ/mol
Entropy at 298.15 K (vibrations below 60 cm^-1 counted as 60): 509.8 J/(mol K)
Rotational constants (GHz): 0.854, 0.308, 0.258

O=C(Cc1ccc(Cl)cc1)OCF, C9H8ClFO2

21
C9H8ClFO2
C -2.386 -1.384 -0.048
C 3.370 0.078 -0.705
H -2.859 -2.345 0.091
C -1.316 -0.993 0.747
C -1.193 1.100 -0.423
F 4.468 0.536 -0.035
H -2.638 1.380 -1.997
C 1.712 -0.021 0.941
C 0.460 0.655 1.433
C -2.262 0.723 -1.227
H 3.414 0.436 -1.727
Cl -4.192 -0.990 -2.015
H 0.306 0.344 2.463
C -2.851 -0.518 -1.028
C -0.714 0.252 0.572
H -0.729 2.065 -0.573
H -0.945 -1.664 1.511
O 2.218 0.639 -0.139
O 2.190 -1.023 1.391
H 0.599 1.733 1.395
H 3.349 -1.004 -0.625

Frequencies (harmonic, cm-1): 14, 25, 43, 86, 103, 138, 224, 297, 321, 357, 383, 414, 422, 500, 558, 603, 642, 686, 713, 779, 824, 842, 850, 886, 962, 966, 983, 1037, 1079, 1095, 1120, 1123, 1156, 1192, 1198, 1224, 1273, 1311, 1321, 1329, 1345, 1440, 1463, 1483, 1520, 1532, 1623, 1647, 1823, 3084, 3106, 3146, 3182, 3184, 3186, 3213, 3214
Zero-point energy: 408.4 kJ/mol
Entropy at 298.15 K (vibrations below 60 cm^-1 counted as 60): 462.5 J/(mol K)
Rotational constants (GHz): 1.807, 0.273, 0.263